Reaction energies, calculated (gas phase, 298.15 K, machine-learned potential, ±0.9 kcal/mol):

| reaction | ΔH (kcal/mol) | Gibbs energy of reaction (kcal/mol) |
| --- | --- | --- |
| FC(F)(F)c1c[nH]c2cc(C3CC3)ccc12 + chlorine (ClCl) -> FC(F)(F)c1c[nH]c2cc(C3(Cl)CC3)ccc12 + hydrogen chloride (Cl) | -28.5 | -27.7 |
| FC(F)(F)c1c[nH]c2cc(C3CC3)ccc12 + methane (C) -> Cc1c[nH]c2cc(C3CC3)ccc12 + fluoroform (FC(F)F) | 6.9 | 4.8 |
| FC(F)(F)c1c[nH]c2cc(C3CC3)ccc12 + hydrogen ([H][H]) -> CCCc1ccc2c(C(F)(F)F)c[nH]c2c1 | -35.8 | -28.0 |
| FC(F)(F)c1c[nH]c2cc(C3CC3)ccc12 + nitric acid (O[N+](=O)[O-]) -> O=[N+]([O-])c1[nH]c2cc(C3CC3)ccc2c1C(F)(F)F + water (O) | -23.8 | -21.8 |